Distorted molecules, calculated positions (Å), displacements from the relaxed shape (Å), forces (eV/Å, ±0.009) and work on the way back, half of force times distance (eV). Atoms in the order of the SMILES, hydrogens last

COC(=O)[C@@H]1C=C(CN)C1:

atom  x (Å)   y (Å)   z (Å)   dx (Å)  dy (Å)  dz (Å)  Fx (eV/Å)  Fy (eV/Å)  Fz (eV/Å)  work (eV)
C1    3.134   -1.689  1.456   -0.020  -0.029  0.001   1.814      1.866      -0.794     0.046
O2    2.418   -1.184  0.369   0.012   -0.008  0.035   -1.213     0.233      -1.321     0.031
C3    1.056   -1.325  0.477   -0.016  -0.028  0.013   2.290      1.762      -2.574     0.060
O4    0.569   -1.786  1.431   0.025   0.004   0.003   -1.803     -1.386     2.386      0.022
C5    0.389   -0.677  -0.731  0.021   0.019   -0.011  -1.345     -1.889     1.733      0.042
C6    0.092   0.736   -0.540  0.022   -0.054  0.025   0.051      3.262      -0.187     0.090
C7    -1.243  0.629   -0.619  0.017   0.010   -0.028  -0.411     -0.391     0.445      0.012
C8    -2.411  1.567   -0.517  0.015   0.026   -0.007  -0.434     -1.267     -0.021     0.020
N9    -2.056  2.942   -0.367  0.048   -0.008  -0.035  -1.704     -0.556     3.980      0.108
C10   -1.199  -0.886  -0.757  -0.025  0.002   -0.008  1.434      0.636      -0.170     0.017
H11   2.970   -2.696  1.572   -0.006  0.026   -0.027  -0.324     -2.327     0.390      0.035
H12   4.186   -1.475  1.202   -0.008  -0.001  -0.012  -0.424     -0.293     0.273      0.000
H13   2.869   -1.150  2.321   0.003   -0.023  -0.037  -0.258     0.430      1.236      0.028
H14   0.875   -0.963  -1.612  -0.019  0.002   0.024   0.855      -0.330     -1.305     0.024
H15   0.732   1.650   -0.470  0.009   0.005   -0.004  -0.437     -1.064     0.045      0.005
H16   -3.036  1.441   -1.414  -0.007  0.006   0.001   0.174      0.075      0.074      0.000
H17   -3.083  1.210   0.311   -0.010  -0.017  -0.001  0.674      0.477      -0.516     0.007
H18   -1.546  3.249   -1.105  -0.028  -0.021  -0.012  2.009      1.157      -2.245     0.027
H19   -1.577  3.066   0.549   -0.010  -0.009  0.032   -0.295     0.144      -1.398     0.022
H20   -1.551  -1.292  -1.680  0.004   -0.009  0.011   -0.309     -0.238     -0.645     0.003
H21   -1.545  -1.463  0.070   0.012   0.010   -0.014  -0.343     -0.302     0.614      0.008

Sum of the work: 0.604 eV. Energy above the relaxed shape: 0.586 eV

COc1ccc(COCOCBr)cc1:

atom  x (Å)   y (Å)   z (Å)   dx (Å)  dy (Å)  dz (Å)  Fx (eV/Å)  Fy (eV/Å)  Fz (eV/Å)  work (eV)
C1    -4.218  2.181   -0.082  -0.037  -0.019  -0.029  1.693      -0.807     1.706      0.048
O2    -3.834  0.828   -0.306  0.038   -0.029  0.065   -1.143     0.240      -1.245     0.066
C3    -2.587  0.393   -0.028  0.048   -0.020  0.001   -0.601     1.430      0.625      0.028
C4    -2.362  -0.919  -0.328  -0.009  -0.005  0.042   2.002      -1.267     -0.672     0.020
C5    -1.043  -1.458  -0.093  0.082   0.004   -0.034  -3.454     3.858      0.815      0.148
C6    -0.139  -0.699  0.581   0.006   0.006   -0.014  1.072      1.293      0.783      -0.002
C7    1.217   -1.270  0.930   0.026   0.041   0.017   -1.126     -2.359     -1.776     0.078
O8    1.975   -1.683  -0.311  0.050   -0.001  -0.050  -1.470     0.414      1.697      0.079
C9    2.247   -0.572  -1.079  -0.024  0.031   -0.014  3.550      -3.332     -1.209     0.086
O10   3.209   0.195   -0.480  -0.013  -0.055  -0.031  1.211      2.690      0.968      0.097
C11   4.427   -0.335  -0.210  0.004   0.026   -0.036  -0.435     -0.527     -1.123     -0.012
Br12  5.564   -0.569  -1.910  0.054   0.092   -0.112  -0.600     -0.028     0.979      0.072
C13   -0.464  0.648   0.957   -0.029  0.037   0.038   -0.185     -3.717     -1.926     0.103
C14   -1.632  1.215   0.619   0.042   0.034   0.002   -0.956     -3.805     -1.403     0.086
H15   -3.616  2.911   -0.574  -0.109  0.020   -0.011  0.911      0.291      -0.619     0.043
H16   -5.201  2.365   -0.413  -0.004  0.003   -0.016  -1.204     -0.441     -0.070     -0.002
H17   -4.062  2.307   0.995   0.068   -0.065  -0.029  -0.634     0.603      -0.063     0.040
H18   -3.114  -1.500  -0.871  0.002   -0.010  0.002   0.243      0.285      0.427      0.001
H19   -0.924  -2.429  -0.260  -0.014  0.058   0.072   0.925      -3.844     -0.968     0.153
H20   1.065   -2.244  1.442   -0.012  -0.002  -0.021  0.350      0.704      -0.188     0.001
H21   1.758   -0.601  1.530   -0.023  0.018   0.013   1.054      0.825      0.668      0.000
H22   2.734   -0.968  -2.017  0.047   0.056   -0.038  -1.060     0.319      0.499      0.025
H23   1.481   0.075   -1.218  0.061   0.032   0.057   -2.681     1.634      -0.644     0.074
H24   4.994   0.278   0.427   -0.021  -0.027  -0.012  0.606      1.231      0.287      0.025
H25   4.305   -1.261  0.283   -0.003  0.087   0.020   0.277      -1.520     -0.124     0.068
H26   0.255   1.198   1.379   -0.059  -0.017  -0.036  2.615      1.991      1.760      0.126
H27   -1.791  2.163   0.861   0.073   -0.046  -0.022  -0.955     3.839      0.816      0.132

Sum of the work: 1.583 eV. Energy above the relaxed shape: 1.554 eV